# Bond dissociation enthalpies (computed, isolated molecules, 298.15 K, ±0.5 kcal/mol)

## C=CC1CCC([N+](=O)[O-])C1

bond	radicals formed	bond dissociation enthalpy (kcal/mol)
C-C	[CH]=C + O=[N+]([O-])C1C[CH]CC1	98.4
C-H	[CH]=CC1CCC([N+](=O)[O-])C1 + [H]	111.3
C-H	C=[C]C1CCC([N+](=O)[O-])C1 + [H]	108.4
C-H	C=C[C]1CCC([N+](=O)[O-])C1 + [H]	82.3
C-H	C=CC1[CH]CC([N+](=O)[O-])C1 + [H]	98.0
C-H	C=CC1C[CH]C([N+](=O)[O-])C1 + [H]	97.0
C-H	C=CC1CC[C]([N+](=O)[O-])C1 + [H]	92.0
C-H	C=CC1[CH]C([N+](=O)[O-])CC1 + [H]	98.5
C-N	C=CC1C[CH]CC1 + O=[N+][O-]	60.5

## C=CN1CCOC(c2ccccc2)C1

bond	radicals formed	bond dissociation enthalpy (kcal/mol)
C-N	[CH]=C + c1ccc(C2C[N]CCO2)cc1	96.5
C-C	C=CN1C[CH]OCC1 + [c]1ccccc1	101.6
C-H	[CH]=CN1CCOC(c2ccccc2)C1 + [H]	112.4
C-H	C=[C]N1CCOC(c2ccccc2)C1 + [H]	107.5
C-H	C=CN1[CH]COC(c2ccccc2)C1 + [H]	92.2
C-H	C=CN1C[CH]OC(c2ccccc2)C1 + [H]	97.2
C-H	C=CN1CCO[C](c2ccccc2)C1 + [H]	86.6
C-H	C=CN1CCOC(c2[c]cccc2)C1 + [H]	112.4
C-H	C=CN1CCOC(c2c[c]ccc2)C1 + [H]	112.5
C-H	C=CN1CCOC(c2cc[c]cc2)C1 + [H]	112.8
C-H	C=CN1[CH]C(c2ccccc2)OCC1 + [H]	92.6